Vibrations (computed, gas phase, harmonic):

N#Cc1nc(Cc2ccccc2)c[nH]1, C11H9N3:

Frequencies (harmonic, cm-1): 18, 38, 56, 135, 145, 207, 272, 311, 348, 410, 468, 469, 552, 558, 563, 582, 628, 675, 706, 710, 733, 772, 802, 839, 862, 915, 945, 990, 1003, 1008, 1019, 1024, 1051, 1099, 1117, 1167, 1176, 1202, 1226, 1251, 1302, 1329, 1346, 1367, 1392, 1466, 1478, 1489, 1529, 1533, 1597, 1633, 1653, 2290, 3053, 3104, 3168, 3180, 3188, 3197, 3207, 3281, 3664
Zero-point energy: 112.2 kcal/mol
Entropy at 298.15 K (vibrations below 60 cm^-1 counted as 60): 446.4 J/(mol K)
Rotational constants (GHz): 1.642, 0.358, 0.318

NC(=O)c1c[nH]c(Br)n1, C4H4BrN3O:

Frequencies (harmonic, cm-1): 71, 128, 131, 231, 276, 283, 312, 434, 544, 550, 596, 646, 674, 687, 768, 825, 967, 992, 1095, 1106, 1182, 1244, 1341, 1397, 1456, 1510, 1593, 1633, 1760, 3297, 3603, 3670, 3749
Zero-point energy: 55.4 kcal/mol
Entropy at 298.15 K (vibrations below 60 cm^-1 counted as 60): 387.5 J/(mol K)
Rotational constants (GHz): 3.737, 0.510, 0.449